# Computed reaction enthalpies from bond strengths (gas phase, 298.15 K, bond dissociation enthalpies in kcal/mol, ±0.5 kcal/mol)

C=CC(CCO)OC(C)=N + water, O -> C=CC(O)OC(C)=N + ethanol, CCO; broken C-C in C=CC(CCO)OC(C)=N 78.3, O-H in water, O 118.6; formed C-O in C=CC(O)OC(C)=N 87.4, C-H in ethanol, CCO 101.9; ΔH 196.9 - 189.3 = 7.6 kcal/mol

Nc1ccc(C2COC(=O)C2)cc1 + hydrogen, [H][H] -> ammonia, N + O=C1CC(c2ccccc2)CO1; broken N-C in Nc1ccc(C2COC(=O)C2)cc1 104.3, H-H in hydrogen, [H][H] 104.1; formed N-H in ammonia, N 107.2, C-H in O=C1CC(c2ccccc2)CO1 113.2; ΔH 208.4 - 220.4 = -12.0 kcal/mol